# Conformers (calculated, gas phase, atoms numbered as in the SMILES, hydrogens last, ±0.1 kcal/mol)

## CCC(C)(C)N[C@H](Br)[C@@H](OC)OC(=O)n1ncnn1

| conformer | shape | energy above the lowest (kcal/mol) |
| --- | --- | --- |
| 1 | C1-C2-C3-C4 -177°; C2-C3-N6-C7 -147°; C3-N6-C7-Br8 -71°; N6-C7-C9-O10 -71°; C7-C9-O10-C11 -170° | 0.00 |
| 2 | C1-C2-C3-C4 66°; C2-C3-N6-C7 -150°; C3-N6-C7-Br8 -73°; N6-C7-C9-O10 -71°; C7-C9-O10-C11 -169° | 0.37 |
| 3 | C1-C2-C3-C4 -174°; C2-C3-N6-C7 -152°; C3-N6-C7-Br8 -79°; N6-C7-C9-O10 -169°; C7-C9-O10-C11 -168° | 0.57 |
| 4 | C1-C2-C3-C4 180°; C2-C3-N6-C7 -47°; C3-N6-C7-Br8 -78°; N6-C7-C9-O10 -70°; C7-C9-O10-C11 -126° | 1.36 |
| 5 | C1-C2-C3-C4 65°; C2-C3-N6-C7 -33°; C3-N6-C7-Br8 -70°; N6-C7-C9-O10 -79°; C7-C9-O10-C11 59° | 2.91 |

## CCC(C)(C)c1c(O)cc(N(C)C)cc1P(C)C

| conformer | shape | energy above the lowest (kcal/mol) |
| --- | --- | --- |
| 1 | C1-C2-C3-C4 175°; C2-C3-C6-C7 -122°; C6-C7-O8-H30 -180°; C9-C10-N11-C12 163°; C14-C15-P16-C17 61° | 0.00 |
| 2 | C1-C2-C3-C4 -72°; C2-C3-C6-C7 -121°; C6-C7-O8-H30 179°; C9-C10-N11-C12 -162°; C14-C15-P16-C17 56° | 0.05 |
| 3 | C1-C2-C3-C4 171°; C2-C3-C6-C7 66°; C6-C7-O8-H30 -179°; C9-C10-N11-C12 -17°; C14-C15-P16-C17 -28° | 0.65 |
| 4 | C1-C2-C3-C4 -56°; C2-C3-C6-C7 -105°; C6-C7-O8-H30 178°; C9-C10-N11-C12 17°; C14-C15-P16-C17 40° | 1.31 |

## CCC(C)(C)c1cc(/C=C(/C#N)S(N)(=O)=O)n[nH]1

| conformer | shape | energy above the lowest (kcal/mol) |
| --- | --- | --- |
| 1 | C1-C2-C3-C4 62°; C2-C3-C6-C7 126°; C7-C8-C9-C10 -151°; C9-C10-S13-N14 -69°; C10-S13-N14-H32 60°; hydrogen bond N14-H···N17 2.04 Å | 0.00 |
| 2 | C1-C2-C3-C4 -178°; C2-C3-C6-C7 121°; C7-C8-C9-C10 -147°; C9-C10-S13-N14 -71°; C10-S13-N14-H32 -72°; hydrogen bond N14-H···N17 2.05 Å | 0.00 |
| 3 | C1-C2-C3-C4 178°; C2-C3-C6-C7 -119°; C7-C8-C9-C10 0°; C9-C10-S13-N14 -179°; C10-S13-N14-H32 111° | 0.94 |
| 4 | C1-C2-C3-C4 61°; C2-C3-C6-C7 -109°; C7-C8-C9-C10 -152°; C9-C10-S13-N14 -69°; C10-S13-N14-H32 60°; hydrogen bond N14-H···N17 2.04 Å | 1.15 |
| 5 | C1-C2-C3-C4 -61°; C2-C3-C6-C7 2°; C7-C8-C9-C10 -153°; C9-C10-S13-N14 -69°; C10-S13-N14-H32 60°; hydrogen bond N14-H···N17 2.04 Å | 1.42 |

## CCC(C)(C)c1cc(/C=C(\C#N)S(N)(=O)=O)n[nH]1

| conformer | shape | energy above the lowest (kcal/mol) |
| --- | --- | --- |
| 1 | C1-C2-C3-C4 62°; C2-C3-C6-C7 118°; C7-C8-C9-C10 -2°; C9-C10-S13-N14 119°; C10-S13-N14-H32 119° | 0.00 |
| 2 | C1-C2-C3-C4 61°; C2-C3-C6-C7 -59°; C7-C8-C9-C10 1°; C9-C10-S13-N14 -121°; C10-S13-N14-H32 109° | 0.16 |
| 3 | C1-C2-C3-C4 61°; C2-C3-C6-C7 -55°; C7-C8-C9-C10 3°; C9-C10-S13-N14 -118°; C10-S13-N14-H32 -119° | 0.21 |
| 4 | C1-C2-C3-C4 -62°; C2-C3-C6-C7 -115°; C7-C8-C9-C10 1°; C9-C10-S13-N14 -121°; C10-S13-N14-H32 109° | 1.03 |

## CCC(C)(C)c1cc(/C=N/OC(=O)N[C@H]2CCO2)cnc1F

| conformer | shape | energy above the lowest (kcal/mol) |
| --- | --- | --- |
| 1 | C1-C2-C3-C4 -171°; C2-C3-C6-C7 8°; C7-C8-C9-N10 1°; C9-N10-O11-C12 -177°; N10-O11-C12-O13 177° | 0.00 |
| 2 | C1-C2-C3-C4 -170°; C2-C3-C6-C7 7°; C7-C8-C9-N10 2°; C9-N10-O11-C12 -179°; N10-O11-C12-O13 -176° | 0.25 |
| 3 | C1-C2-C3-C4 -60°; C2-C3-C6-C7 -115°; C7-C8-C9-N10 170°; C9-N10-O11-C12 177°; N10-O11-C12-O13 177° | 0.65 |
| 4 | C1-C2-C3-C4 52°; C2-C3-C6-C7 -7°; C7-C8-C9-N10 -172°; C9-N10-O11-C12 -177°; N10-O11-C12-O13 -176° | 1.21 |
| 5 | C1-C2-C3-C4 176°; C2-C3-C6-C7 -121°; C7-C8-C9-N10 0°; C9-N10-O11-C12 -170°; N10-O11-C12-O13 6° | 1.24 |

## CCC(C)(C)c1cc(/C=N\OC(=O)N[C@H]2CCO2)cnc1F

| conformer | shape | energy above the lowest (kcal/mol) |
| --- | --- | --- |
| 1 | C1-C2-C3-C4 -175°; C2-C3-C6-C7 121°; C7-C8-C9-N10 -1°; C9-N10-O11-C12 -178°; N10-O11-C12-O13 179° | 0.00 |
| 2 | C1-C2-C3-C4 -68°; C2-C3-C6-C7 -122°; C7-C8-C9-N10 -2°; C9-N10-O11-C12 -179°; N10-O11-C12-O13 -178° | 0.22 |
| 3 | C1-C2-C3-C4 60°; C2-C3-C6-C7 -115°; C7-C8-C9-N10 -2°; C9-N10-O11-C12 179°; N10-O11-C12-O13 -178° | 1.29 |
| 4 | C1-C2-C3-C4 175°; C2-C3-C6-C7 -125°; C7-C8-C9-N10 -38°; C9-N10-O11-C12 159°; N10-O11-C12-O13 -18° | 3.47 |